Calculated bond dissociation enthalpies (gas phase, 298.15 K, ±0.6 kcal/mol):

COC(C=O)Oc1nnn[nH]1

bond: radicals formed | bond dissociation enthalpy (kcal/mol)
C-O: COC([O])C=O + [c]1nnn[nH]1 | 106.0
N-H: COC(C=O)OC1=NN=N[N]1 + [H] (hydrogen atom) | 101.8
C-H: [CH2]OC(C=O)Oc1nnn[nH]1 + [H] (hydrogen atom) | 99.2
C-H: COC([C]=O)Oc1nnn[nH]1 + [H] (hydrogen atom) | 91.5
C-H: CO[C](C=O)Oc1nnn[nH]1 + [H] (hydrogen atom) | 84.2
C-O: [CH3] (methyl radical) + [O]C(C=O)Oc1nnn[nH]1 | 80.9
C-C: CO[CH]Oc1nnn[nH]1 + [CH]=O (formyl radical) | 79.5
C-O: C[O] (methoxy radical) + O=C[CH]Oc1nnn[nH]1 | 79.2
C-O: CO[CH]C=O + [O]c1nnn[nH]1 | 56.5

ONc1ccnc2ncnnc12

C-H: ONc1[c]cnc2ncnnc12 + [H] (hydrogen atom) | 115.8
C-H: ONc1ccnc2n[c]nnc12 + [H] (hydrogen atom) | 109.9
C-H: ONc1c[c]nc2ncnnc12 + [H] (hydrogen atom) | 106.2
C-N: [NH]O + [c]1ccnc2ncnnc12 | 91.2
N-H: O[N]c1ccnc2ncnnc12 + [H] (hydrogen atom) | 78.9
O-H: [O]Nc1ccnc2ncnnc12 + [H] (hydrogen atom) | 74.3
N-O: [OH] (hydroxyl radical) + [NH]c1ccnc2ncnnc12 | 54.3

NC(S)C(=O)NCCc1ccccc1

C-H: NC(S)C(=O)NCCc1[c]cccc1 + [H] (hydrogen atom) | 113.3
C-H: NC(S)C(=O)NCCc1cc[c]cc1 + [H] (hydrogen atom) | 112.9
C-H: NC(S)C(=O)NCCc1c[c]ccc1 + [H] (hydrogen atom) | 112.6
N-H: NC(S)C(=O)[N]CCc1ccccc1 + [H] (hydrogen atom) | 110.0
C-C: [CH2]CNC(=O)C(N)S + [c]1ccccc1 (phenyl radical) | 105.5
N-H: [NH]C(S)C(=O)NCCc1ccccc1 + [H] (hydrogen atom) | 102.5
C-N: NC(S)[C]=O + [NH]CCc1ccccc1 | 101.8
C-N: [NH]C(=O)C(N)S + [CH2]Cc1ccccc1 | 101.7
C-H: NC(S)C(=O)N[CH]Cc1ccccc1 + [H] (hydrogen atom) | 95.5
C-H: NC(S)C(=O)NC[CH]c1ccccc1 + [H] (hydrogen atom) | 91.5
S-H: NC([S])C(=O)NCCc1ccccc1 + [H] (hydrogen atom) | 88.7
C-H: N[C](S)C(=O)NCCc1ccccc1 + [H] (hydrogen atom) | 80.5
C-C: N[CH]S + O=[C]NCCc1ccccc1 | 80.4
C-N: [NH2] (amino radical) + O=C([CH]S)NCCc1ccccc1 | 79.3
C-C: [CH2]NC(=O)C(N)S + [CH2]c1ccccc1 (benzyl radical) | 73.1
C-S: N[CH]C(=O)NCCc1ccccc1 + [SH] (sulfanyl radical) | 59.4

COC(=O)CCc1ccc(C)cc1

C-H: COC(=O)CCc1c[c]c(C)cc1 + [H] (hydrogen atom) | 112.4
C-H: COC(=O)CCc1[c]cc(C)cc1 + [H] (hydrogen atom) | 112.1
C-C: [CH2]CC(=O)OC + Cc1cc[c]cc1 | 103.4
C-C: COC(=O)CCc1cc[c]cc1 + [CH3] (methyl radical) | 103.2
C-O: C[O] (methoxy radical) + Cc1ccc(CC[C]=O)cc1 | 100.3
C-H: [CH2]OC(=O)CCc1ccc(C)cc1 + [H] (hydrogen atom) | 99.5
C-C: CO[C]=O + [CH2]Cc1ccc(C)cc1 | 94.6
C-H: COC(=O)[CH]Cc1ccc(C)cc1 + [H] (hydrogen atom) | 94.2
C-H: [CH2]c1ccc(CCC(=O)OC)cc1 + [H] (hydrogen atom) | 89.3
C-H: COC(=O)C[CH]c1ccc(C)cc1 + [H] (hydrogen atom) | 88.3
C-O: [CH3] (methyl radical) + Cc1ccc(CCC([O])=O)cc1 | 87.8
C-C: [CH2]C(=O)OC + [CH2]c1ccc(C)cc1 | 74.1

CC(CS)CC(N)=O

N-H: CC(CS)CC([NH])=O + [H] (hydrogen atom) | 112.6
C-H: [CH2]C(CS)CC(N)=O + [H] (hydrogen atom) | 101.5
C-N: CC(CS)C[C]=O + [NH2] (amino radical) | 99.3
C-H: C[C](CS)CC(N)=O + [H] (hydrogen atom) | 95.8
C-H: CC([CH]C(N)=O)CS + [H] (hydrogen atom) | 95.3
C-H: CC([CH]S)CC(N)=O + [H] (hydrogen atom) | 95.1
C-C: [CH2]C(C)CS + N[C]=O | 88.8
C-C: [CH3] (methyl radical) + NC(=O)C[CH]CS | 88.3
S-H: CC(C[S])CC(N)=O + [H] (hydrogen atom) | 86.8
C-C: C[CH]CS + [CH2]C(N)=O | 85.0
C-C: C[CH]CC(N)=O + [CH2]S | 83.2
C-S: [CH2]C(C)CC(N)=O + [SH] (sulfanyl radical) | 76.2

CCc1cccc(NC(=O)CO)c1

C-H: CCc1[c]ccc(NC(=O)CO)c1 + [H] (hydrogen atom) | 113.4
C-H: CCc1cc[c]c(NC(=O)CO)c1 + [H] (hydrogen atom) | 113.4
C-H: CCc1[c]c(NC(=O)CO)ccc1 + [H] (hydrogen atom) | 113.2
C-H: CCc1c[c]cc(NC(=O)CO)c1 + [H] (hydrogen atom) | 112.8
C-N: CCc1c[c]ccc1 + [NH]C(=O)CO | 111.0
O-H: CCc1cccc(NC(=O)C[O])c1 + [H] (hydrogen atom) | 105.0
C-C: [CH2]C (ethyl radical) + O=C(CO)Nc1c[c]ccc1 | 102.5
C-H: [CH2]Cc1cccc(NC(=O)CO)c1 + [H] (hydrogen atom) | 102.2
N-H: CCc1cccc([N]C(=O)CO)c1 + [H] (hydrogen atom) | 95.7
C-O: [CH2]C(=O)Nc1cccc(CC)c1 + [OH] (hydroxyl radical) | 91.4
C-H: C[CH]c1cccc(NC(=O)CO)c1 + [H] (hydrogen atom) | 87.8
C-N: CCc1cccc([NH])c1 + O=[C]CO | 85.7
C-C: CCc1cccc(N[C]=O)c1 + [CH2]O | 85.4
C-H: CCc1cccc(NC(=O)[CH]O)c1 + [H] (hydrogen atom) | 84.2
C-C: [CH3] (methyl radical) + [CH2]c1cccc(NC(=O)CO)c1 | 77.9

c1ccc(CNc2ccccc2)cc1

C-H: [c]1ccc(NCc2ccccc2)cc1 + [H] (hydrogen atom) | 113.6
C-H: [c]1ccc(CNc2ccccc2)cc1 + [H] (hydrogen atom) | 112.9
C-H: [c]1ccccc1NCc1ccccc1 + [H] (hydrogen atom) | 112.7
C-H: [c]1ccccc1CNc1ccccc1 + [H] (hydrogen atom) | 112.4
C-H: [c]1cccc(CNc2ccccc2)c1 + [H] (hydrogen atom) | 112.3
C-H: [c]1cccc(NCc2ccccc2)c1 + [H] (hydrogen atom) | 112.3
C-N: [NH]Cc1ccccc1 + [c]1ccccc1 (phenyl radical) | 101.0
C-C: [c]1ccccc1 (phenyl radical) + [CH2]Nc1ccccc1 | 93.9
N-H: c1ccc(C[N]c2ccccc2)cc1 + [H] (hydrogen atom) | 89.6
C-H: [CH](Nc1ccccc1)c1ccccc1 + [H] (hydrogen atom) | 80.0
C-N: [CH2]c1ccccc1 (benzyl radical) + [NH]c1ccccc1 | 60.9

[N-]=[N+]=CC1CC1

C-H: [N-]=[N+]=CC1[CH]C1 + [H] (hydrogen atom) | 109.1
C-C: [CH]=[N+]=[N-] + [CH]1CC1 | 95.8
C-H: [N-]=[N+]=[C]C1CC1 + [H] (hydrogen atom) | 92.9
C-H: [N-]=[N+]=C[C]1CC1 + [H] (hydrogen atom) | 83.9